Enthalpies of isomers, computed (gas phase, 298.15 K)

C7H14N2O (±0.02 eV)

isomer	relative enthalpy (eV)
CC[C@H]1C[C@@H](/C=N/O)CN1	2.354
C=C[C@H]1CN(CN)CCO1	1.942
COC[C@H](CN)CCC#N	1.413
C1CC[C@H]2NCO[C@H]2NC1	1.195
CC(=O)[C@H]1CCN(CN)C1	1.007
CN(C)C/C=C\CC(N)=O	0.981
CC(=O)N[C@H]1CC[C@@H]1CN	0.764
CC(=O)N[C@H]1CCC[C@H]1N	0.000

C9H14O (±0.009 eV)

isomer	relative enthalpy (eV)
CC#CC/C(O)=C\C(C)C	0.073
CC#CC/C(O)=C/C(C)C	0.000